**Geometry (calculated, gas phase, Å, at the energy minimum)**

33
C10H9N9O3S2
C -1.442 -0.031 -0.066
O -0.436 0.323 -2.394
H 3.101 0.072 -3.103
C 0.845 -1.066 -0.402
N 2.932 -0.891 -2.849
N -1.723 0.529 4.821
C -3.165 0.990 3.072
N 3.281 1.571 -0.998
C -2.237 0.505 2.126
H 0.917 -0.772 2.290
H -4.129 1.376 2.761
H 4.015 -0.733 -1.100
H -2.814 -1.982 -1.956
N 1.276 1.786 0.104
N -0.822 0.073 4.028
C -0.012 -0.446 1.841
C -2.442 0.463 0.730
N 3.270 2.852 -0.813
H -3.360 0.823 0.287
H -1.129 -2.222 -1.938
N -1.905 -1.632 -2.221
C 3.050 -1.088 -1.442
H 2.936 -2.138 -1.203
S -1.683 -0.076 -1.825
O -2.901 0.606 -2.104
C -1.038 0.044 2.674
N 2.022 -0.388 -0.610
S 1.891 3.274 -0.020
O 0.660 -2.177 -0.870
N -2.925 1.003 4.357
C -0.207 -0.467 0.484
C 2.152 0.988 -0.472
H 2.022 -1.167 -3.189
SMILES: NCN(C(=O)c1cc2nnncc2cc1S(N)(=O)=O)c1nnsn1

37
C14H13N5O3S2
C -4.656 1.917 -0.854
H 4.207 -2.143 -0.913
H 2.509 1.392 -2.272
O 4.404 0.638 0.149
C -3.296 -1.355 0.263
H 2.028 3.141 1.972
C 1.700 2.115 1.964
C -2.233 0.677 -0.587
C -0.897 -1.232 0.052
O 3.343 2.820 -0.380
C 0.406 -1.950 0.151
O 0.527 -3.099 -0.240
N -2.255 1.951 -1.074
H -3.425 3.541 -1.580
S 3.248 1.411 -0.186
C -3.428 2.529 -1.194
H -5.580 2.463 -0.981
C -3.406 -0.028 -0.222
H -0.092 0.603 -0.728
H 3.516 -1.372 1.078
H -4.197 -1.891 0.531
H -1.975 -2.967 0.734
H 2.779 -2.866 -1.285
H -5.560 0.129 -0.099
N 0.572 -0.043 2.413
C 2.785 -1.956 0.529
C -4.644 0.637 -0.369
C -0.975 0.049 -0.436
C 1.390 -0.085 1.383
C -2.070 -1.950 0.384
N 1.500 -1.262 0.629
N 3.201 -2.050 -0.863
H 2.760 -0.209 -1.630
N 2.511 0.772 -1.477
H 2.663 -2.932 0.998
S 0.563 1.472 3.045
C 2.078 1.134 1.092
SMILES: NCN(C(=O)c1ccc2cccnc2c1)c1nscc1S(N)(=O)=O